Enthalpies of isomers of C7H10BrClO (computed, isolated molecules, 298.15 K, ±1.9 kJ/mol):

isomer                             ΔH relative to the lowest isomer listed (kJ/mol)
C=C[C@@H](CCl)OC/C=C\Br            189.5
O=C[C@@H]1CC[C@H](Br)[C@@H](Cl)C1  0.0
C=C[C@@H](Br)OC/C=C/CCl            172.3